## Geometry (computed, gas phase, Å, at the energy minimum)

30
C10H13NO4S2
O 0.1325 1.5187 1.6951
C -3.3105 -2.4432 2.6084
C 1.4025 -1.8616 0.5683
H 0.4197 4.0742 1.0608
H 1.5909 0.0334 -2.7472
O 1.2447 1.1602 -0.2960
C 0.5586 3.4432 0.1955
H 2.2817 -1.2454 0.7413
C 1.6466 -0.5656 -1.8389
C -0.6753 2.7154 -0.3410
H -0.8102 1.6531 1.8644
C 0.6447 0.0015 -0.8415
H 0.3278 -2.1693 -2.4384
S 1.7431 -3.0994 -0.7251
N 0.3247 -0.9916 0.1667
S -2.2486 3.0348 0.4181
O -1.0618 -2.0898 1.5475
H 1.9984 -2.3745 -2.9645
H -4.2477 -2.6135 3.0735
C 0.3913 1.9867 0.4219
H 2.6524 -0.4489 -1.4347
H -2.7440 1.8010 0.2416
O -1.8751 -0.3861 0.2780
H -0.2977 0.2628 -1.3226
C -0.9449 -1.0718 0.6105
H 1.1561 -2.3922 1.4787
C 1.3689 -2.0278 -2.1486
H 1.2774 3.7759 -0.5369
C -2.2557 -2.2401 2.0755
H -0.6908 2.5596 -1.4104
SMILES: C#COC(=O)N1CSCC[C@@H]1O[C@@]1(O)C[C@@H]1S

30
C10H13NO4S2
H -2.4439 1.4975 -1.4537
S -0.6397 3.4146 -0.1688
H -3.1190 0.6466 -0.0564
O -0.9462 -0.2275 0.9246
H 1.7115 -0.4201 4.0207
C 1.0828 0.3632 -1.6390
C 0.5580 2.0765 -0.0452
O 2.1956 0.7571 -1.8418
H 1.7803 -2.2317 0.5865
C -2.0412 2.4431 0.4336
C -1.0705 0.2523 -0.4132
N 0.1533 0.9155 -0.8227
H -2.9105 3.0955 0.3832
C 2.0998 -2.0861 -3.7479
C -0.1947 -1.3847 1.0495
H -1.2475 -0.5804 -1.0850
C -2.2552 1.2034 -0.4211
H 0.5378 -2.5486 2.7450
H 1.7921 -0.4190 0.8762
C 1.3997 -1.4248 -3.0333
H 0.6679 1.7927 1.0028
H 2.7304 -2.6553 -4.3816
C 0.5533 -1.5502 2.3330
O -0.7835 -2.5022 0.4839
H -1.8714 2.1754 1.4761
O 0.5609 -0.7684 -2.2648
S 0.4920 -0.2156 3.5087
C 1.2924 -1.3658 1.0084
H -1.5912 -2.6861 0.9735
H 1.5067 2.4329 -0.4314
SMILES: C#COC(=O)N1CSCC[C@@H]1O[C@@]1(O)C[C@H]1S

20
C9H3ClF3NO2S
C -1.6520 0.8298 1.1335
C -0.9654 0.8559 -0.2086
C 0.9658 -0.5333 0.6311
C 0.2761 0.2494 -0.4365
H 1.3114 -3.6749 3.6856
S 2.4385 -0.2561 -2.1672
C 0.6113 -2.3072 2.0304
F -2.4451 1.8934 1.2793
F -0.7691 0.8532 2.1381
C 0.9796 -3.0359 2.9072
C 0.1150 1.0516 -2.6740
H 2.8781 -0.4762 -0.9233
O 2.0713 -0.3612 1.0403
F -2.4149 -0.2523 1.2899
N -1.0564 1.6072 -2.4724
O 0.1418 -1.5472 1.0588
C -1.5815 1.5313 -1.2476
C 0.8749 0.3780 -1.6944
Cl 0.7482 1.1649 -4.2713
H -2.5276 2.0296 -1.0990
SMILES: C#COC(=O)c1c(C(F)(F)F)cnc(Cl)c1S

22
C10H7FO2S2
F 0.2382 -2.7629 1.1599
H 1.5276 1.2001 -3.5185
C 1.1872 2.0848 -2.9882
C 1.4114 0.7463 -0.6078
S 2.0217 2.2111 -1.3883
H 2.5685 -2.3639 0.1995
C -2.8039 -1.5218 2.8902
C -1.6536 -0.6732 1.1022
H -4.7489 -1.9046 3.9736
H 3.2842 -0.2306 -0.8901
S -1.0401 1.9763 -0.1765
O -2.6522 -0.2404 0.6163
C 1.9047 -1.5170 0.1214
C -3.8329 -1.7292 3.4695
C 0.1039 0.6467 -0.0864
H -0.0753 2.8671 -0.4697
H 0.1082 2.0567 -2.8561
H 1.4617 2.9751 -3.5495
C -0.2861 -0.5514 0.5457
O -1.6336 -1.3334 2.3178
C 0.6218 -1.6053 0.6194
C 2.2877 -0.3307 -0.4843
SMILES: C#COC(=O)c1c(F)ccc(SC)c1S

28
C10H12N4O2
C 1.4748 2.3697 -1.6366
C 0.6406 -1.5676 -0.5533
H 0.6071 -6.4773 4.2296
H -2.3543 2.1957 -2.4428
N -0.9089 2.4435 -0.9820
H -1.6663 0.6605 -1.8948
H -0.7303 1.7324 -2.9487
H 2.4793 2.2522 -1.2317
H 0.6572 2.6813 0.3173
H 0.7208 -2.3904 -1.2510
C 0.5860 -5.5295 3.7551
N 0.6260 -0.3341 -1.0231
N 0.4393 0.4377 1.2272
O 0.6589 -4.1602 0.6100
H 1.3783 1.6973 -2.4849
H -2.0873 1.4057 0.4750
C 0.5610 -4.4622 3.2102
C -1.4341 1.7101 -2.1214
C 0.4443 2.0721 -0.5609
C 0.5249 0.6348 -0.0963
C 0.5905 -3.2004 1.3156
H -2.7883 2.8787 -0.2122
H 1.3492 3.3961 -1.9743
C 0.5603 -1.7992 0.8209
C -1.8576 2.4202 0.1184
H -1.4642 2.9911 0.9572
O 0.5318 -3.2544 2.6846
N 0.4610 -0.8034 1.6931
SMILES: C#COC(=O)c1cnc([C@@H](C)N(C)C)nn1

23
C9H5F3N4O2
F 1.2708 1.6647 -2.7134
N -0.0533 0.9236 -0.9937
C 0.1739 -0.1750 -0.1825
H 3.8448 -1.7740 -2.4861
O -2.5431 -0.1049 2.2748
C -4.6522 1.0985 2.9320
H -0.9233 1.3990 -0.7800
C -1.9074 0.3067 1.1446
N 1.3959 -2.1017 0.4985
H -5.5417 1.5896 3.2358
N -0.4497 -1.5126 1.7077
N 0.6061 -2.2700 1.5454
C 0.9519 1.8168 -1.4247
C 1.2097 -1.1116 -0.3772
C -3.6450 0.5505 2.5847
C 2.0940 -1.0980 -1.5466
C -0.6813 -0.4912 0.8761
O -2.3052 1.2113 0.4607
C 3.2360 -1.7881 -1.5948
H 1.7736 -0.5159 -2.3969
F 2.0757 1.6920 -0.7250
H 3.5700 -2.3713 -0.7497
F 0.4996 3.0616 -1.2894
SMILES: C#COC(=O)c1nnnc(C=C)c1NC(F)(F)F